Computed conformers of CN(C)c1ccc(C(=O)Nc2cccnc2)cc1 (gas phase, atoms numbered as in the SMILES, hydrogens last, ±0.004 eV)

conformer: shape, ΔE (eV)
1: C1-N2-C4-C5 164°; C6-C7-C8-O9 -158°; C7-C8-N10-C11 180°; C8-N10-C11-C12 9°, 0.000
2: C1-N2-C4-C5 -15°; C6-C7-C8-O9 -162°; C7-C8-N10-C11 -178°; C8-N10-C11-C12 -174°, 0.068
3: C1-N2-C4-C5 -166°; C6-C7-C8-O9 -32°; C7-C8-N10-C11 -30°; C8-N10-C11-C12 -28°, 0.168